# Calculated conformers (gas phase, atoms numbered as in the SMILES, hydrogens last, ±0.4 kJ/mol)

## C=CCOC/C=C/Cl

conformer: shape | energy above the lowest (kJ/mol)
1: C1-C2-C3-O4 126°; C2-C3-O4-C5 -70°; C3-O4-C5-C6 -180°; O4-C5-C6-C7 -1° | 0.0
2: C1-C2-C3-O4 0°; C2-C3-O4-C5 178°; C3-O4-C5-C6 71°; O4-C5-C6-C7 -122° | 1.1
3: C1-C2-C3-O4 -7°; C2-C3-O4-C5 -82°; C3-O4-C5-C6 172°; O4-C5-C6-C7 -3° | 1.3
4: C1-C2-C3-O4 -124°; C2-C3-O4-C5 -178°; C3-O4-C5-C6 179°; O4-C5-C6-C7 0° | 1.4
5: C1-C2-C3-O4 1°; C2-C3-O4-C5 -180°; C3-O4-C5-C6 -177°; O4-C5-C6-C7 -122° | 2.4

## NC(=O)[C@H](F)CC1CC1

1: H10-N1-C2-O3 180°; N1-C2-C4-F5 2°; C2-C4-C6-C7 63°; C4-C6-C7-C8 -85° | 0.0
2: H10-N1-C2-O3 178°; N1-C2-C4-F5 4°; C2-C4-C6-C7 -174°; C4-C6-C7-C8 82° | 1.4
3: H10-N1-C2-O3 -180°; N1-C2-C4-F5 3°; C2-C4-C6-C7 56°; C4-C6-C7-C8 83° | 3.3
4: H10-N1-C2-O3 174°; N1-C2-C4-F5 11°; C2-C4-C6-C7 -72°; C4-C6-C7-C8 -153° | 5.3

## C/N=C(/Cl)CCC(C)=O

1: N2-C3-C5-C6 123°; C3-C5-C6-C7 -65°; C5-C6-C7-C8 167° | 0.0
2: N2-C3-C5-C6 -115°; C3-C5-C6-C7 67°; C5-C6-C7-C8 -165° | 0.0
3: N2-C3-C5-C6 109°; C3-C5-C6-C7 178°; C5-C6-C7-C8 179° | 4.1
4: N2-C3-C5-C6 107°; C3-C5-C6-C7 179°; C5-C6-C7-C8 -178° | 4.6

## CSCOC(=N)C[N+](=O)[O-]

1: C1-S2-C3-O4 71°; S2-C3-O4-C5 177°; C3-O4-C5-N6 2°; O4-C5-C7-N8 -155°; C5-C7-N8-O9 110°; hydrogen bond N6-H···O10 2.23 Å | 0.0
2: C1-S2-C3-O4 -71°; S2-C3-O4-C5 -178°; C3-O4-C5-N6 2°; O4-C5-C7-N8 -158°; C5-C7-N8-O9 -65°; hydrogen bond N6-H···O9 2.20 Å | 0.6
3: C1-S2-C3-O4 70°; S2-C3-O4-C5 -171°; C3-O4-C5-N6 -7°; O4-C5-C7-N8 -59°; C5-C7-N8-O9 -40° | 2.2
4: C1-S2-C3-O4 -61°; S2-C3-O4-C5 -70°; C3-O4-C5-N6 -4°; O4-C5-C7-N8 -56°; C5-C7-N8-O9 -37° | 2.5
5: C1-S2-C3-O4 -70°; S2-C3-O4-C5 -179°; C3-O4-C5-N6 -3°; O4-C5-C7-N8 -62°; C5-C7-N8-O9 -44° | 5.7

## COC(=O)C(=O)C(=O)c1cccs1

1: C1-O2-C3-O4 2°; O2-C3-C5-O6 -63°; C3-C5-C7-O8 -29°; C5-C7-C9-C10 -3° | 0.0
2: C1-O2-C3-O4 -2°; O2-C3-C5-O6 86°; C3-C5-C7-O8 9°; C5-C7-C9-C10 179° | 1.9

## CP(C)/C=C\C(=O)C[S@](C)=O

1: C1-P2-C4-C5 78°; C4-C5-C6-O7 -13°; C5-C6-C8-S9 -71°; C6-C8-S9-C10 -67° | 0.0
2: C1-P2-C4-C5 -74°; C4-C5-C6-O7 8°; C5-C6-C8-S9 -92°; C6-C8-S9-C10 -77° | 2.3
3: C1-P2-C4-C5 -76°; C4-C5-C6-O7 10°; C5-C6-C8-S9 -72°; C6-C8-S9-C10 -176° | 2.3
4: C1-P2-C4-C5 105°; C4-C5-C6-O7 175°; C5-C6-C8-S9 -83°; C6-C8-S9-C10 -78° | 10.8
5: C1-P2-C4-C5 -155°; C4-C5-C6-O7 164°; C5-C6-C8-S9 -165°; C6-C8-S9-C10 -76° | 14.5